**Bond dissociation enthalpies of NC(=O)c1cccc(OCC2CC2)c1 (computed, isolated molecules, 298.15 K, ±2 kJ/mol)**

| bond | radicals formed | bond dissociation enthalpy (kJ/mol) |
| --- | --- | --- |
| C-H | NC(=O)c1cc[c]c(OCC2CC2)c1 + hydrogen atom, [H] | 474.5 |
| C-H | NC(=O)c1c[c]cc(OCC2CC2)c1 + hydrogen atom, [H] | 471.8 |
| C-H | NC(=O)c1[c]ccc(OCC2CC2)c1 + hydrogen atom, [H] | 467.8 |
| C-H | NC(=O)c1[c]c(OCC2CC2)ccc1 + hydrogen atom, [H] | 467.7 |
| N-H | [NH]C(=O)c1cccc(OCC2CC2)c1 + hydrogen atom, [H] | 462.4 |
| C-H | NC(=O)c1cccc(OCC2[CH]C2)c1 + hydrogen atom, [H] | 456.3 |
| C-H | NC(=O)c1cccc(OC[C]2CC2)c1 + hydrogen atom, [H] | 451.1 |
| C-O | NC(=O)c1c[c]ccc1 + [O]CC1CC1 | 428.6 |
| C-C | N[C]=O + [c]1cccc(OCC2CC2)c1 | 422.5 |
| C-N | amino radical, [NH2] + O=[C]c1cccc(OCC2CC2)c1 | 410.5 |
| C-C | [CH2]Oc1cccc(C(N)=O)c1 + [CH]1CC1 | 409.0 |
| C-H | NC(=O)c1cccc(O[CH]C2CC2)c1 + hydrogen atom, [H] | 398.4 |
| C-O | NC(=O)c1cccc([O])c1 + [CH2]C1CC1 | 275.4 |